Bonds broken and formed (calculated, gas phase, 298.15 K, bond dissociation enthalpies in kJ/mol, ±2 kJ/mol)

CCc1cnc(CN)nc1 + chlorine, ClCl -> chloromethane, CCl + NCc1ncc(CCl)cn1: ΔH -78 kJ/mol
  broken: C-C in CCc1cnc(CN)nc1 328, Cl-Cl in chlorine, ClCl 242
  formed: C-Cl in chloromethane, CCl 350, C-Cl in NCc1ncc(CCl)cn1 298